Conformers of CO[C@H]1CC[C@H](NC(C)=O)C1, computed (isolated molecules, atoms numbered as in the SMILES, hydrogens last, ±0.1 kcal/mol):

conformer: shape | ΔE (kcal/mol)
1: C1-O2-C3-C4 75°; C5-C6-N7-C8 -57°; C6-N7-C8-C9 -178° | 0.00
2: C1-O2-C3-C4 169°; C5-C6-N7-C8 -57°; C6-N7-C8-C9 178° | 0.30
3: C1-O2-C3-C4 177°; C5-C6-N7-C8 168°; C6-N7-C8-C9 179° | 0.47
4: C1-O2-C3-C4 70°; C5-C6-N7-C8 75°; C6-N7-C8-C9 180° | 0.77
5: C1-O2-C3-C4 172°; C5-C6-N7-C8 -65°; C6-N7-C8-C9 178° | 0.98